Calculated bond dissociation enthalpy by substituent (gas phase, 298.15 K, machine-learned potential, ±0.02 eV)

{"substituent": "H", "molecule": "O=CCNS(=O)(=O)c1ccccc1", "product": "O=CC[N]S(=O)(=O)c1ccccc1 + [H]", "bond_dissociation_enthalpy_ev": 4.488}
{"substituent": "carbamoyl", "molecule": "NC(=O)c1cccc(S(=O)(=O)NCC=O)c1", "product": "NC(=O)c1cccc(S(=O)(=O)[N]CC=O)c1 + [H]", "bond_dissociation_enthalpy_ev": 4.496}
{"substituent": "chloro", "molecule": "O=CCNS(=O)(=O)c1cccc(Cl)c1", "product": "O=CC[N]S(=O)(=O)c1cccc(Cl)c1 + [H]", "bond_dissociation_enthalpy_ev": 4.521}
{"substituent": "acetamido", "molecule": "CC(=O)Nc1cccc(S(=O)(=O)NCC=O)c1", "product": "CC(=O)Nc1cccc(S(=O)(=O)[N]CC=O)c1 + [H]", "bond_dissociation_enthalpy_ev": 4.530}
{"substituent": "dimethylamino", "molecule": "CN(C)c1cccc(S(=O)(=O)NCC=O)c1", "product": "CN(C)c1cccc(S(=O)(=O)[N]CC=O)c1 + [H]", "bond_dissociation_enthalpy_ev": 4.536}
{"substituent": "bromo", "molecule": "O=CCNS(=O)(=O)c1cccc(Br)c1", "product": "O=CC[N]S(=O)(=O)c1cccc(Br)c1 + [H]", "bond_dissociation_enthalpy_ev": 4.544}
{"substituent": "vinyl", "molecule": "C=Cc1cccc(S(=O)(=O)NCC=O)c1", "product": "C=Cc1cccc(S(=O)(=O)[N]CC=O)c1 + [H]", "bond_dissociation_enthalpy_ev": 4.545}
{"substituent": "methoxycarbonyl", "molecule": "COC(=O)c1cccc(S(=O)(=O)NCC=O)c1", "product": "COC(=O)c1cccc(S(=O)(=O)[N]CC=O)c1 + [H]", "bond_dissociation_enthalpy_ev": 4.546}
{"substituent": "isopropyl", "molecule": "CC(C)c1cccc(S(=O)(=O)NCC=O)c1", "product": "CC(C)c1cccc(S(=O)(=O)[N]CC=O)c1 + [H]", "bond_dissociation_enthalpy_ev": 4.548}
{"substituent": "methylthio", "molecule": "CSc1cccc(S(=O)(=O)NCC=O)c1", "product": "CSc1cccc(S(=O)(=O)[N]CC=O)c1 + [H]", "bond_dissociation_enthalpy_ev": 4.581}
{"substituent": "methylsulfonyl", "molecule": "CS(=O)(=O)c1cccc(S(=O)(=O)NCC=O)c1", "product": "CS(=O)(=O)c1cccc(S(=O)(=O)[N]CC=O)c1 + [H]", "bond_dissociation_enthalpy_ev": 4.606}
{"substituent": "acetoxy", "molecule": "CC(=O)Oc1cccc(S(=O)(=O)NCC=O)c1", "product": "CC(=O)Oc1cccc(S(=O)(=O)[N]CC=O)c1 + [H]", "bond_dissociation_enthalpy_ev": 4.641}

{"substituent": "carbamoyl", "molecule": "NC(=O)c1cc2cccc(Cl)c2[nH]1", "product": "NC(=O)c1[c]c2cccc(Cl)c2[nH]1 + [H]", "bond_dissociation_enthalpy_ev": 5.170}
{"substituent": "aminomethyl", "molecule": "NCc1cc2cccc(Cl)c2[nH]1", "product": "NCc1[c]c2cccc(Cl)c2[nH]1 + [H]", "bond_dissociation_enthalpy_ev": 5.199}
{"substituent": "cyclopropyl", "molecule": "Clc1cccc2cc(C3CC3)[nH]c12", "product": "Clc1cccc2[c]c(C3CC3)[nH]c12 + [H]", "bond_dissociation_enthalpy_ev": 5.208}
{"substituent": "methylthio", "molecule": "CSc1cc2cccc(Cl)c2[nH]1", "product": "CSc1[c]c2cccc(Cl)c2[nH]1 + [H]", "bond_dissociation_enthalpy_ev": 5.209}
{"substituent": "formyl", "molecule": "O=Cc1cc2cccc(Cl)c2[nH]1", "product": "O=Cc1[c]c2cccc(Cl)c2[nH]1 + [H]", "bond_dissociation_enthalpy_ev": 5.217}
{"substituent": "acetamido", "molecule": "CC(=O)Nc1cc2cccc(Cl)c2[nH]1", "product": "CC(=O)Nc1[c]c2cccc(Cl)c2[nH]1 + [H]", "bond_dissociation_enthalpy_ev": 5.228}
{"substituent": "ethynyl", "molecule": "C#Cc1cc2cccc(Cl)c2[nH]1", "product": "C#Cc1[c]c2cccc(Cl)c2[nH]1 + [H]", "bond_dissociation_enthalpy_ev": 5.234}
{"substituent": "methoxy", "molecule": "COc1cc2cccc(Cl)c2[nH]1", "product": "COc1[c]c2cccc(Cl)c2[nH]1 + [H]", "bond_dissociation_enthalpy_ev": 5.234}
{"substituent": "methoxycarbonyl", "molecule": "COC(=O)c1cc2cccc(Cl)c2[nH]1", "product": "COC(=O)c1[c]c2cccc(Cl)c2[nH]1 + [H]", "bond_dissociation_enthalpy_ev": 5.237}
{"substituent": "carboxy", "molecule": "O=C(O)c1cc2cccc(Cl)c2[nH]1", "product": "O=C(O)c1[c]c2cccc(Cl)c2[nH]1 + [H]", "bond_dissociation_enthalpy_ev": 5.242}
{"substituent": "chloro", "molecule": "Clc1cc2cccc(Cl)c2[nH]1", "product": "Clc1[c]c2cccc(Cl)c2[nH]1 + [H]", "bond_dissociation_enthalpy_ev": 5.261}
{"substituent": "fluoro", "molecule": "Fc1cc2cccc(Cl)c2[nH]1", "product": "Fc1[c]c2cccc(Cl)c2[nH]1 + [H]", "bond_dissociation_enthalpy_ev": 5.284}

{"substituent": "amino", "molecule": "NCc1cccc2cc(N)[nH]c12", "product": "NCc1cccc2c1[N]C(N)=C2 + [H]", "bond_dissociation_enthalpy_ev": 3.672}
{"substituent": "methoxy", "molecule": "COc1cc2cccc(CN)c2[nH]1", "product": "COC1=Cc2cccc(CN)c2[N]1 + [H]", "bond_dissociation_enthalpy_ev": 3.700}
{"substituent": "mercapto", "molecule": "NCc1cccc2cc(S)[nH]c12", "product": "NCc1cccc2c1[N]C(S)=C2 + [H]", "bond_dissociation_enthalpy_ev": 3.935}
{"substituent": "cyclopropyl", "molecule": "NCc1cccc2cc(C3CC3)[nH]c12", "product": "NCc1cccc2c1[N]C(C1CC1)=C2 + [H]", "bond_dissociation_enthalpy_ev": 3.948}
{"substituent": "chloro", "molecule": "NCc1cccc2cc(Cl)[nH]c12", "product": "NCc1cccc2c1[N]C(Cl)=C2 + [H]", "bond_dissociation_enthalpy_ev": 3.975}
{"substituent": "methylthio", "molecule": "CSc1cc2cccc(CN)c2[nH]1", "product": "CSC1=Cc2cccc(CN)c2[N]1 + [H]", "bond_dissociation_enthalpy_ev": 3.981}
{"substituent": "bromo", "molecule": "NCc1cccc2cc(Br)[nH]c12", "product": "NCc1cccc2c1[N]C(Br)=C2 + [H]", "bond_dissociation_enthalpy_ev": 3.991}
{"substituent": "isopropyl", "molecule": "CC(C)c1cc2cccc(CN)c2[nH]1", "product": "CC(C)C1=Cc2cccc(CN)c2[N]1 + [H]", "bond_dissociation_enthalpy_ev": 4.021}
{"substituent": "ethyl", "molecule": "CCc1cc2cccc(CN)c2[nH]1", "product": "CCC1=Cc2cccc(CN)c2[N]1 + [H]", "bond_dissociation_enthalpy_ev": 4.028}
{"substituent": "cyano", "molecule": "N#Cc1cc2cccc(CN)c2[nH]1", "product": "N#CC1=Cc2cccc(CN)c2[N]1 + [H]", "bond_dissociation_enthalpy_ev": 4.171}
{"substituent": "nitro", "molecule": "NCc1cccc2cc([N+](=O)[O-])[nH]c12", "product": "NCc1cccc2c1[N]C([N+](=O)[O-])=C2 + [H]", "bond_dissociation_enthalpy_ev": 4.200}
{"substituent": "formyl", "molecule": "NCc1cccc2cc(C=O)[nH]c12", "product": "NCc1cccc2c1[N]C(C=O)=C2 + [H]", "bond_dissociation_enthalpy_ev": 4.215}